**Computed electron affinities of radicals (gas phase, 298.15 K, from a machine-learned potential, ±2 kJ/mol)**

| radical | anion | electron affinity (kJ/mol) |
| --- | --- | --- |
| CN=C(C[CH]C(C)=O)C(C)(C)C | CN=C(C[CH-]C(C)=O)C(C)(C)C | 194.8 |
| [CH2]C(=O)CCC(=NC)C(C)(C)C | [CH2-]C(=O)CCC(=NC)C(C)(C)C | 209.7 |
| [CH2]C(=O)NC(CCCO)=NC | [CH2-]C(=O)NC(CCCO)=NC | 232.2 |
| CN=C(CCCO)[N]C(C)=O | CN=C(CCCO)[N-]C(C)=O | 317.1 |